Enthalpies of homolysis of C=COC(=O)CC#N (calculated, gas phase, 298.15 K, ±0.02 eV)

bond	radicals formed	enthalpy of homolysis (eV)
C-O	C=C[O] + N#CC[C]=O	3.314
C-C	C=CO[C]=O + [CH2]C#N	3.569
C-H	C=COC(=O)[CH]C#N + [H] (hydrogen atom)	3.927
C-O	[CH]=C (vinyl radical) + N#CCC([O])=O	4.438
C-C	[CH2]C(=O)OC=C + [C]#N	4.856
C-H	C=[C]OC(=O)CC#N + [H] (hydrogen atom)	4.936
C-H	[CH]=COC(=O)CC#N + [H] (hydrogen atom)	4.956